## Computed isomers (isolated molecules, 298.15 K)

### C8H10F3NO2 (±0.2 kcal/mol)

isomer	enthalpy above the lowest of these (kcal/mol)
C=C(CO/C=C/C(F)(F)F)NC(C)=O	0.0
C=C(CO/C=C\C(F)(F)F)NC(C)=O	1.1

### C7H6N2O2S2 (±0.6 kcal/mol)

isomer	enthalpy above the lowest of these (kcal/mol)
NS(=O)(=O)c1nccc2ccsc12	0.0
CS(=O)(=O)c1ccc2nsnc2c1	8.2
CS(=O)(=O)c1ccnc2nscc12	14.4
O=S(=O)(c1c[nH]cn1)c1cccs1	17.9
O=S(=O)(c1cc[nH]c1)c1cnsc1	20.3

### C6H11NO2Si (±0.5 kcal/mol)

isomer	enthalpy above the lowest of these (kcal/mol)
C[Si](C)(C)Oc1ccno1	0.0
C[Si](C)(C)Oc1ccon1	0.7
C[Si](C)(C)c1cc(O)on1	24.4
CC(=O)C[C@@H]1NC(=O)[C@H]1[SiH3]	26.5
C[Si](C)(C)c1oncc1O	30.5

### C12H14O2S (±0.2 kcal/mol)

isomer	enthalpy above the lowest of these (kcal/mol)
O=C1OC[C@@H](c2cccs2)[C@@H]1C1CCC1	0.0
O=C1OC[C@@H](c2cccs2)[C@H]1C1CCC1	1.0